Conformers of C[Si](C)(C)n1cnc(C#CSc2cnnnc2)c1Br (computed, gas phase, atoms numbered as in the SMILES, hydrogens last, ±0.004 eV)

conformer  shape                                      relative energy (eV)
1          C1-Si2-N5-C6 118°; C10-S11-C12-C13 -1°     0.000
2          C1-Si2-N5-C6 -120°; C10-S11-C12-C13 -176°  0.000
3          C1-Si2-N5-C6 118°; C10-S11-C12-C13 180°    0.001